Dissociation curves (computed, gas phase, molecules kept rigid in the shapes that they have in contact, zero with the same shapes far apart, ±0.1 kcal/mol):

O=C(NO)NO and chloroform (ClC(Cl)Cl), H···Cl

distance (Å): interaction energy (kcal/mol)
- 2.17: -2.9
- 2.37: -5.9
- 2.57: -6.5
- 2.77: -6.1
- 2.97: -5.4
- 3.27: -4.1
- 3.57: -3.1
- 4.07: -1.9
- 4.57: -1.2
- 5.57: -0.5
- 6.57: -0.3
- 8.57: -0.1

NCCC(N)=S and dimethyl ether (COC), H···O

- 1.53: -2.0
- 1.73: -6.0
- 1.93: -6.9
- 2.13: -6.4
- 2.33: -5.5
- 2.63: -4.1
- 2.93: -2.9
- 3.43: -1.7
- 3.93: -1.0
- 4.93: -0.4
- 5.93: -0.1
- 7.93: 0.0

methanethiol (CS) and hydroxylamine (NO), S···H

- 1.99: -2.0
- 2.19: -4.8
- 2.39: -5.4
- 2.59: -5.1
- 2.79: -4.4
- 3.09: -3.3
- 3.39: -2.4
- 3.89: -1.3
- 4.39: -0.8
- 5.39: -0.3
- 6.39: -0.1
- 8.39: 0.0

C[Si](C)(C)CN and ethylene oxide (C1CO1), N···O

- 2.64: -1.6
- 2.84: -4.2
- 3.04: -4.8
- 3.24: -4.5
- 3.44: -3.9
- 3.74: -2.9
- 4.04: -2.1
- 4.54: -1.3
- 5.04: -0.8
- 6.04: -0.3
- 7.04: -0.2
- 9.04: -0.1

acetylene (C#C) and acetic acid (CC(=O)O), C···H

- 1.89: -2.4
- 2.09: -4.4
- 2.29: -4.9
- 2.49: -4.6
- 2.69: -4.0
- 2.99: -3.1
- 3.29: -2.3
- 3.79: -1.3
- 4.29: -0.8
- 5.29: -0.3
- 6.29: -0.1
- 8.29: 0.0

hydrosulfide ([SH-]) and water (O), S···H

- 1.84: -10.4
- 2.04: -14.5
- 2.24: -15.4
- 2.44: -14.9
- 2.64: -13.7
- 2.94: -11.7
- 3.24: -9.8
- 3.74: -7.3
- 4.24: -5.5
- 5.24: -3.4
- 6.24: -2.3
- 8.24: -1.3